Calculated positions (Å) and forces (eV/Å, ±0.009), a distorted molecule. Atoms in the order of the SMILES, hydrogens last

## CN(C)CNC(=O)COO

Energy above the relaxed shape: 1.335 eV

atom x y z Fx Fy Fz
C1 0.369 -1.451 1.592 -2.532 -1.153 1.023
N2 0.654 -0.757 0.413 2.846 -1.045 -3.253
C3 2.110 -1.018 -0.015 -4.137 -3.336 -3.262
C4 0.566 0.618 0.516 -1.765 3.132 2.469
N5 -0.813 1.118 0.705 -1.664 0.428 2.746
C6 -1.840 1.364 -0.184 2.202 -0.247 -2.607
O7 -2.940 1.736 0.093 -1.251 0.323 1.373
C8 -1.533 1.344 -1.748 2.622 -0.598 3.362
O9 -0.472 0.446 -2.081 -0.363 1.462 -0.689
O10 -1.008 -0.844 -1.839 0.882 -1.162 1.307
H11 0.403 -2.553 1.382 0.075 1.022 0.474
H12 -0.709 -1.176 1.843 1.296 -0.606 0.045
H13 1.002 -1.162 2.429 0.253 -0.117 0.239
H14 2.128 -2.179 -0.233 0.486 2.352 0.740
H15 2.707 -0.686 0.729 2.372 0.772 2.235
H16 2.260 -0.523 -0.990 0.096 -0.081 0.621
H17 0.935 1.218 -0.257 0.808 -0.166 -1.781
H18 1.152 1.015 1.382 -0.450 -0.318 0.042
H19 -1.194 1.297 1.702 1.163 -0.601 -2.201
H20 -1.167 2.345 -1.936 -0.199 0.150 -0.648
H21 -2.435 1.038 -2.145 -1.714 -0.218 -1.391
H22 -0.404 -1.063 -1.045 -1.029 0.008 -0.842